Conformers, calculated (gas phase, atoms numbered as in the SMILES, hydrogens last, ±0.1 kcal/mol):

**N#C[C@H]1CCC[C@H]1OP(=O)(O)O**

{"conformer": "1", "shape": "C6-C7-O8-P9 -145°; C7-O8-P9-O10 9°; O8-P9-O11-H21 77°; O8-P9-O12-H22 -176°; hydrogen bond O11-H···N1 2.15 Å", "relative_energy_kcal_per_mol": 0.00}
{"conformer": "2", "shape": "C6-C7-O8-P9 -168°; C7-O8-P9-O10 -3°; O8-P9-O11-H21 75°; O8-P9-O12-H22 62°; hydrogen bond O12-H···N1 2.09 Å", "relative_energy_kcal_per_mol": 0.55}
{"conformer": "3", "shape": "C6-C7-O8-P9 -123°; C7-O8-P9-O10 57°; O8-P9-O11-H21 -38°; O8-P9-O12-H22 -118°; hydrogen bond O11-H···N1 2.19 Å", "relative_energy_kcal_per_mol": 0.81}
{"conformer": "4", "shape": "C6-C7-O8-P9 -131°; C7-O8-P9-O10 -180°; O8-P9-O11-H21 117°; O8-P9-O12-H22 -59°; hydrogen bond O12-H···N1 2.21 Å", "relative_energy_kcal_per_mol": 1.25}
{"conformer": "5", "shape": "C6-C7-O8-P9 57°; C7-O8-P9-O10 2°; O8-P9-O11-H21 -74°; O8-P9-O12-H22 169°; hydrogen bond O11-H···N1 2.13 Å", "relative_energy_kcal_per_mol": 1.53}

**N#C[C@H]1CCC[C@@H]1O[N+](=O)[O-]**

{"conformer": "1", "shape": "C6-C7-O8-N9 169°; C7-O8-N9-O10 -1°", "relative_energy_kcal_per_mol": 0.00}
{"conformer": "2", "shape": "C6-C7-O8-N9 171°; C7-O8-N9-O10 -1°", "relative_energy_kcal_per_mol": 0.39}
{"conformer": "3", "shape": "C6-C7-O8-N9 76°; C7-O8-N9-O10 -176°", "relative_energy_kcal_per_mol": 0.42}
{"conformer": "4", "shape": "C6-C7-O8-N9 77°; C7-O8-N9-O10 3°", "relative_energy_kcal_per_mol": 1.47}
{"conformer": "5", "shape": "C6-C7-O8-N9 -64°; C7-O8-N9-O10 -7°", "relative_energy_kcal_per_mol": 2.74}